# Calculated proton affinities (isolated molecules, 298.15 K, from a machine-learned potential, ±0.6 kcal/mol)

## CN=C(CSC)Cc1ccccc1

{"ion_formed": "C[NH+]=C(CSC)Cc1ccccc1", "atom": "N", "proton_affinity_kcal_per_mol": 235.0}
{"ion_formed": "CN=C(C[SH+]C)Cc1ccccc1", "atom": "S", "proton_affinity_kcal_per_mol": 210.8}

## CN=C(C[N+](=O)[O-])S(C)=O

{"ion_formed": "C[NH+]=C(C[N+](=O)[O-])S(C)=O", "atom": "N", "proton_affinity_kcal_per_mol": 212.7}
{"ion_formed": "CN=C(C[N+](=O)[O-])S(C)=[OH+]", "atom": "O", "proton_affinity_kcal_per_mol": 211.8}

## CN=C(C[Si](C)(C)C)C(=O)OC

{"ion_formed": "C[NH+]=C(C[Si](C)(C)C)C(=O)OC", "atom": "N", "proton_affinity_kcal_per_mol": 235.6}
{"ion_formed": "CN=C(C[Si](C)(C)C)C(=[OH+])OC", "atom": "O", "proton_affinity_kcal_per_mol": 203.1}

## CN=C(Cc1ccc(C#N)cc1)C1CC1

{"ion_formed": "C[NH+]=C(Cc1ccc(C#N)cc1)C1CC1", "atom": "N", "proton_affinity_kcal_per_mol": 230.3}
{"ion_formed": "CN=C(Cc1ccc(C#[NH+])cc1)C1CC1", "atom": "N", "proton_affinity_kcal_per_mol": 198.6}

## CN=C(Cc1ccc(C#N)cc1)C1CCC1

{"ion_formed": "C[NH+]=C(Cc1ccc(C#N)cc1)C1CCC1", "atom": "N", "proton_affinity_kcal_per_mol": 232.5}
{"ion_formed": "CN=C(Cc1ccc(C#[NH+])cc1)C1CCC1", "atom": "N", "proton_affinity_kcal_per_mol": 198.4}

## CN=C(Cc1ccc(Cl)cc1)C1CCC1

{"ion_formed": "C[NH+]=C(Cc1ccc(Cl)cc1)C1CCC1", "atom": "N", "proton_affinity_kcal_per_mol": 236.7}